# Enthalpies of isomers, computed (gas phase, 298.15 K, ±0.2 kcal/mol)

## C5H8BrNO2

isomer,relative enthalpy (kcal/mol)
NC[C@@H]1C[C@@H](Br)C(=O)O1,0.0
NC[C@@H]1C[C@H](Br)C(=O)O1,1.5

## C5H5ClF3N

isomer,relative enthalpy (kcal/mol)
FC(F)(F)/C=C/C=N/CCl,0.0
FC(F)(F)/C=C\C=N\CCl,2.3
FC(F)(F)/C=C/C=N\CCl,3.2
FC(F)(F)/C=C\C=N/CCl,6.2

## C5H10O2S

isomer,relative enthalpy (kcal/mol)
CSCOCC(C)=O,0.0
OC[C@@H](CS)[C@@H]1CO1,17.9
C=CCOCOCS,20.0